Calculated reaction enthalpies from bond strengths (isolated molecules, 298.15 K, bond dissociation enthalpies in kcal/mol, ±0.5 kcal/mol)

CN(CF)C(=O)CCN + bromine (BrBr) -> CN(CF)C(=O)CBr + NCBr
Broken: C-C in CN(CF)C(=O)CCN 80.7, Br-Br in bromine (BrBr) 46.0
Formed: C-Br in CN(CF)C(=O)CBr 64.9, C-Br in NCBr 68.1
ΔH = 126.7 - 133.0 = -6.3 kcal/mol

CN(CF)C(=O)CCc1ccccc1 + hydrogen ([H][H]) -> O=CCCc1ccccc1 + CNCF
Broken: C-N in CN(CF)C(=O)CCc1ccccc1 92.4, H-H in hydrogen ([H][H]) 104.1
Formed: C-H in O=CCCc1ccccc1 89.1, N-H in CNCF 99.1
ΔH = 196.5 - 188.2 = 8.3 kcal/mol

CN(CF)C(=O)CN + hydrogen ([H][H]) -> CNCF + NCC=O
Broken: N-C in CN(CF)C(=O)CN 91.4, H-H in hydrogen ([H][H]) 104.1
Formed: N-H in CNCF 99.1, C-H in NCC=O 88.9
ΔH = 195.5 - 188.0 = 7.5 kcal/mol